**Reaction enthalpies from bond strengths (calculated, gas phase, 298.15 K, bond dissociation enthalpies in kJ/mol, ±2 kJ/mol)**

CN=C(CS(C)(=O)=O)c1cccs1 + S → CS(=O)(=O)CS + CN=Cc1cccs1; broken C-C in CN=C(CS(C)(=O)=O)c1cccs1 366.0, S-H in S 380.5; formed C-S in CS(=O)(=O)CS 322.5, C-H in CN=Cc1cccs1 406.8; ΔH 746.5 - 729.3 = 17.2 kJ/mol

OCCCCCCCO + F → OCCCCCCCF + O; broken C-O in OCCCCCCCO 400.5, F-H in F 570.3; formed C-F in OCCCCCCCF 473.9, O-H in O 496.4; ΔH 970.8 - 970.3 = 0.5 kJ/mol